Reaction thermochemistry, computed (isolated molecules, 298.15 K, machine-learned potential, ±3 kJ/mol)

reaction	reaction enthalpy (kJ/mol)
CCC(O)C1CCC1 + C (methane) = CC1CCC1 (methylcyclobutane) + CCCO (1-propanol)	31
CCC(O)C1CCC1 + ClCl (chlorine) = CCC(O)C1CC(Cl)C1 + Cl (hydrogen chloride)	-135
CCC(O)C1CCC1 = CCC=C1CCC1 + O (water)	47
CCC(O)C1CCC1 + C (methane) = CCC (propane) + OCC1CCC1 (hydroxymethylcyclobutane)	31
CCC(O)C1CCC1 + ClCl (chlorine) = CCC(O)C1(Cl)CCC1 + Cl (hydrogen chloride)	-143
CCC(O)C1CCC1 + [H][H] (hydrogen) = CCCCC(O)CC	-136
CCC(O)C1CCC1 = CCC(=O)C1CCC1 + [H][H] (hydrogen)	57
CCC(O)C1CCC1 + [H][H] (hydrogen) = CCC(C)C(O)CC	-140
CCC(O)C1CNCO1 = CCC(=O)C1CNCO1 + [H][H] (hydrogen)	70
CCC(O)C1CNCO1 = CCC=C1CNCO1 + O (water)	36
CCC(O)C1CNCO1 + C (methane) = CC (ethane) + CC(O)C1CNCO1	10
CCC(O)C1CNCO1 + ClCl (chlorine) = CCC(O)C1CNC(Cl)O1 + Cl (hydrogen chloride)	-155
CCC(O)C1CNCO1 + ClCl (chlorine) = CCC(O)C1OCNC1Cl + Cl (hydrogen chloride)	-131
CCC(O)C1CNCO1 = CC=CC1CNCO1 + O (water)	51
CCC(O)Oc1nn[nH]n1 = CC=COc1nn[nH]n1 + O (water)	81
CCC(O)Oc1nn[nH]n1 + ClCl (chlorine) = CCC(O)(Cl)Oc1nn[nH]n1 + Cl (hydrogen chloride)	-131
CCC(O)Oc1nn[nH]n1 + C (methane) = CCC (propane) + OCOc1nn[nH]n1	38
CCC(O)Oc1nn[nH]n1 + ClCl (chlorine) = CC(Cl)C(O)Oc1nn[nH]n1 + Cl (hydrogen chloride)	-120
CCC(O)Oc1nn[nH]n1 = CCC(=O)Oc1nn[nH]n1 + [H][H] (hydrogen)	60
CCC(O)c1nc2c([nH]1)NCC2S(C)(=O)=O + C (methane) = CC (ethane) + CC(O)c1nc2c([nH]1)NCC2S(C)(=O)=O	12
CCC(O)c1nc2c([nH]1)NCC2S(C)(=O)=O + ClCl (chlorine) = CS(=O)(=O)C1CNc2[nH]c(C(O)CCCl)nc21 + Cl (hydrogen chloride)	-123
CCC(O)c1nc2c([nH]1)NCC2S(C)(=O)=O = CC=Cc1nc2c([nH]1)NCC2S(C)(=O)=O + O (water)	31
CCC(O)c1nc2c([nH]1)NCC2S(C)(=O)=O + ClCl (chlorine) = CCC(O)c1nc2c([nH]1)NCC2S(=O)(=O)CCl + Cl (hydrogen chloride)	-94
CCC(O)c1nc2c([nH]1)NCC2S(C)(=O)=O = CCC(=O)c1nc2c([nH]1)NCC2S(C)(=O)=O + [H][H] (hydrogen)	41